Electron affinities of radicals (calculated, gas phase, 298.15 K, machine-learned potential, ±0.5 kcal/mol):

| radical | anion | electron affinity (kcal/mol) |
| --- | --- | --- |
| [CH2]S(=O)(=O)c1cc(Cl)n[nH]1 | [CH2-]S(=O)(=O)c1cc(Cl)n[nH]1 | 67.4 |
| CS(=O)(=O)C1=CC(Cl)=N[N]1 | CS(=O)(=O)c1cc(Cl)n[n-]1 | 94.4 |
| O=C(c1cccnn1)c1csc(OC(F)(F)F)c1[S] | O=C(c1cccnn1)c1csc(OC(F)(F)F)c1[S-] | 68.3 |